Bond dissociation enthalpies, computed (gas phase, 298.15 K, ±0.6 kcal/mol)

NCc1cccc(C(=O)C[N+](=O)[O-])c1

bond  radicals formed                                            bond dissociation enthalpy (kcal/mol)
C-N   [NH2] (amino radical) + [CH2]c1cccc(C(=O)C[N+](=O)[O-])c1  74.4
C-C   [CH2]N + O=C(C[N+](=O)[O-])c1c[c]ccc1                      96.7
C-C   NCc1c[c]ccc1 + O=[C]C[N+](=O)[O-]                          100.3
C-C   NCc1cccc([C]=O)c1 + [CH2][N+](=O)[O-]                      80.5
N-H   [NH]Cc1cccc(C(=O)C[N+](=O)[O-])c1 + [H] (hydrogen atom)    100.6
C-H   N[CH]c1cccc(C(=O)C[N+](=O)[O-])c1 + [H] (hydrogen atom)    79.8
C-H   NCc1[c]ccc(C(=O)C[N+](=O)[O-])c1 + [H] (hydrogen atom)     112.8
C-H   NCc1c[c]cc(C(=O)C[N+](=O)[O-])c1 + [H] (hydrogen atom)     113.0
C-H   NCc1cc[c]c(C(=O)C[N+](=O)[O-])c1 + [H] (hydrogen atom)     112.2
C-H   NCc1cccc(C(=O)[CH][N+](=O)[O-])c1 + [H] (hydrogen atom)    98.0
C-H   NCc1[c]c(C(=O)C[N+](=O)[O-])ccc1 + [H] (hydrogen atom)     112.6
C-N   [CH2]C(=O)c1cccc(CN)c1 + O=[N+][O-]                        51.9

CC(C)(C)C=CCc1ccccc1

bond  radicals formed                                  bond dissociation enthalpy (kcal/mol)
C-C   [CH3] (methyl radical) + C[C](C)C=CCc1ccccc1     73.4
C-C   C[C](C)C (tert-butyl radical) + [CH]=CCc1ccccc1  98.5
C-C   [CH]=CC(C)(C)C + [CH2]c1ccccc1 (benzyl radical)  88.5
C-C   [CH2]C=CC(C)(C)C + [c]1ccccc1 (phenyl radical)   88.6
C-H   [CH2]C(C)(C)C=CCc1ccccc1 + [H] (hydrogen atom)   102.3
C-H   CC(C)(C)[C]=CCc1ccccc1 + [H] (hydrogen atom)     108.3
C-H   CC(C)(C)C=[C]Cc1ccccc1 + [H] (hydrogen atom)     107.7
C-H   CC(C)(C)C=C[CH]c1ccccc1 + [H] (hydrogen atom)    81.8
C-H   CC(C)(C)C=CCc1[c]cccc1 + [H] (hydrogen atom)     112.5
C-H   CC(C)(C)C=CCc1c[c]ccc1 + [H] (hydrogen atom)     112.4
C-H   CC(C)(C)C=CCc1cc[c]cc1 + [H] (hydrogen atom)     112.8

COc1ccc(C2C=C2)cc1

bond  radicals formed                               bond dissociation enthalpy (kcal/mol)
C-O   [CH3] (methyl radical) + [O]c1ccc(C2C=C2)cc1  62.2
C-O   C[O] (methoxy radical) + [c]1ccc(C2C=C2)cc1   104.2
C-C   COc1cc[c]cc1 + [CH]1C=C1                      106.2
C-H   [CH2]Oc1ccc(C2C=C2)cc1 + [H] (hydrogen atom)  97.3
C-H   COc1[c]cc(C2C=C2)cc1 + [H] (hydrogen atom)    114.2
C-H   COc1c[c]c(C2C=C2)cc1 + [H] (hydrogen atom)    112.7
C-H   COc1ccc([C]2C=C2)cc1 + [H] (hydrogen atom)    94.3
C-H   COc1ccc(C2[C]=C2)cc1 + [H] (hydrogen atom)    105.4

C=CCC1NC(=O)C1c1ccco1

bond  radicals formed                                  bond dissociation enthalpy (kcal/mol)
C-C   [CH]=C (vinyl radical) + [CH2]C1NC(=O)C1c1ccco1  101.0
C-C   [CH2]C=C (allyl radical) + O=C1N[CH]C1c1ccco1    77.1
C-C   C=CCC1[CH]C(=O)N1 + [c]1ccco1                    113.4
C-H   [CH]=CCC1NC(=O)C1c1ccco1 + [H] (hydrogen atom)   111.0
C-H   C=[C]CC1NC(=O)C1c1ccco1 + [H] (hydrogen atom)    108.0
C-H   C=C[CH]C1NC(=O)C1c1ccco1 + [H] (hydrogen atom)   86.4
C-H   C=CC[C]1NC(=O)C1c1ccco1 + [H] (hydrogen atom)    97.9
N-H   C=CCC1[N]C(=O)C1c1ccco1 + [H] (hydrogen atom)    110.0
C-H   C=CCC1NC(=O)[C]1c1ccco1 + [H] (hydrogen atom)    85.0
C-H   C=CCC1NC(=O)C1c1[c]cco1 + [H] (hydrogen atom)    121.1
C-H   C=CCC1NC(=O)C1c1c[c]co1 + [H] (hydrogen atom)    119.9
C-H   C=CCC1NC(=O)C1c1cc[c]o1 + [H] (hydrogen atom)    119.8

CC(=O)CC(C)Cc1ccccc1

bond  radicals formed                                 bond dissociation enthalpy (kcal/mol)
C-C   [CH3] (methyl radical) + CC(C[C]=O)Cc1ccccc1    84.6
C-C   C[C]=O (acetyl radical) + [CH2]C(C)Cc1ccccc1    84.3
C-C   [CH2]C(C)=O + C[CH]Cc1ccccc1                    83.8
C-C   CC(=O)C[CH]Cc1ccccc1 + [CH3] (methyl radical)   88.5
C-C   C[CH]CC(C)=O + [CH2]c1ccccc1 (benzyl radical)   76.9
C-C   [CH2]C(C)CC(C)=O + [c]1ccccc1 (phenyl radical)  103.6
C-H   [CH2]C(=O)CC(C)Cc1ccccc1 + [H] (hydrogen atom)  96.6
C-H   CC(=O)[CH]C(C)Cc1ccccc1 + [H] (hydrogen atom)   92.2
C-H   C[C](CC(C)=O)Cc1ccccc1 + [H] (hydrogen atom)    96.0
C-H   [CH2]C(CC(C)=O)Cc1ccccc1 + [H] (hydrogen atom)  101.7
C-H   CC(=O)CC(C)[CH]c1ccccc1 + [H] (hydrogen atom)   88.6
C-H   CC(=O)CC(C)Cc1[c]cccc1 + [H] (hydrogen atom)    112.2
C-H   CC(=O)CC(C)Cc1c[c]ccc1 + [H] (hydrogen atom)    112.6
C-H   CC(=O)CC(C)Cc1cc[c]cc1 + [H] (hydrogen atom)    112.9

CN(C)c1ccc(CN)s1

bond  radicals formed                              bond dissociation enthalpy (kcal/mol)
C-N   [CH3] (methyl radical) + C[N]c1ccc(CN)s1     60.9
C-N   C[N]C + NCc1cc[c]s1                          98.1
C-C   CN(C)c1cc[c]s1 + [CH2]N                      100.4
C-N   [CH2]c1ccc(N(C)C)s1 + [NH2] (amino radical)  69.0
C-H   [CH2]N(C)c1ccc(CN)s1 + [H] (hydrogen atom)   90.5
C-H   CN(C)c1[c]cc(CN)s1 + [H] (hydrogen atom)     115.4
C-H   CN(C)c1c[c]c(CN)s1 + [H] (hydrogen atom)     114.6
C-H   CN(C)c1ccc([CH]N)s1 + [H] (hydrogen atom)    79.5
N-H   CN(C)c1ccc(C[NH])s1 + [H] (hydrogen atom)    100.8

C=CC(NC=CC#N)c1ccncc1

bond  radicals formed                                 bond dissociation enthalpy (kcal/mol)
C-C   [CH]=C (vinyl radical) + N#CC=CN[CH]c1ccncc1    82.8
C-N   C=C[CH]c1ccncc1 + N#CC=C[NH]                    52.4
C-N   C=CC([NH])c1ccncc1 + [CH]=CC#N                  107.7
C-C   [CH]=CNC(C=C)c1ccncc1 + [C]#N                   137.4
C-C   C=C[CH]NC=CC#N + [c]1ccncc1                     82.0
C-H   [CH]=CC(NC=CC#N)c1ccncc1 + [H] (hydrogen atom)  111.8
C-H   C=[C]C(NC=CC#N)c1ccncc1 + [H] (hydrogen atom)   109.1
C-H   C=C[C](NC=CC#N)c1ccncc1 + [H] (hydrogen atom)   75.4
N-H   C=CC([N]C=CC#N)c1ccncc1 + [H] (hydrogen atom)   88.6
C-H   C=CC(N[C]=CC#N)c1ccncc1 + [H] (hydrogen atom)   109.4
C-H   C=CC(NC=[C]C#N)c1ccncc1 + [H] (hydrogen atom)   109.1
C-H   C=CC(NC=CC#N)c1[c]cncc1 + [H] (hydrogen atom)   113.9
C-H   C=CC(NC=CC#N)c1c[c]ncc1 + [H] (hydrogen atom)   107.6